Calculated positions (Å), displacements from the relaxed shape (Å), forces (eV/Å, ±0.009) and work on the way back, half of force times distance (eV), a distorted molecule. Atoms in the order of the SMILES, hydrogens last

N#Cc1ccc([C@H]2CC[C@@H](S)CC2)cc1

atom x y z dx dy dz Fx Fy Fz work
N1 -2.320 5.996 -0.662 -0.008 -0.008 0.026 1.121 -2.150 0.482 -0.010
C2 -1.835 4.937 -0.458 0.028 -0.019 0.027 -1.701 2.583 -0.874 0.060
C3 -1.328 3.631 -0.242 -0.023 -0.028 -0.008 1.296 0.905 1.312 0.033
C4 -0.460 3.480 0.855 0.016 0.022 -0.014 -0.799 -2.292 -1.286 0.023
C5 0.038 2.194 1.096 -0.022 -0.005 -0.008 0.966 0.148 1.349 0.016
C6 -0.229 1.103 0.285 -0.014 -0.024 0.030 -0.749 1.652 -1.693 0.040
C7 0.393 -0.199 0.538 0.015 0.032 0.017 -1.037 -2.341 -1.004 0.054
C8 -0.690 -1.300 0.773 0.013 -0.009 0.017 -0.531 0.485 -0.855 0.013
C9 -0.091 -2.664 1.040 -0.009 -0.012 -0.014 0.211 0.445 0.519 0.007
C10 0.891 -3.107 -0.025 0.009 -0.001 0.017 -1.255 0.111 -0.826 0.013
S11 -0.145 -3.508 -1.526 -0.041 0.010 0.001 0.835 -0.116 0.235 0.018
C12 1.919 -2.042 -0.311 -0.014 -0.009 0.002 0.732 -0.074 -0.974 0.006
C13 1.288 -0.708 -0.623 -0.026 -0.036 -0.014 1.712 2.280 2.088 0.078
C14 -1.040 1.363 -0.880 0.006 0.018 -0.033 1.257 -1.209 2.003 0.040
C15 -1.577 2.585 -1.106 0.012 -0.011 -0.010 -0.592 0.387 -0.211 0.005
H16 -0.243 4.256 1.513 0.018 -0.026 -0.022 0.266 1.259 0.800 0.023
H17 0.703 2.029 1.983 0.002 -0.017 0.022 -0.674 0.244 -0.864 0.012
H18 0.988 -0.147 1.423 0.014 0.009 -0.015 0.539 0.109 0.729 0.001
H19 -1.352 -1.002 1.570 -0.008 -0.016 -0.015 -0.087 0.060 0.534 0.004
H20 -1.378 -1.368 -0.106 -0.037 -0.009 0.022 0.671 0.157 0.344 0.009
H21 0.480 -2.606 1.968 -0.008 -0.020 -0.018 -0.017 -0.055 0.223 0.001
H22 -0.885 -3.391 1.189 -0.027 0.011 -0.015 0.031 -0.170 -0.047 0.001
H23 1.331 -4.015 0.314 -0.037 0.013 0.039 0.484 -0.744 0.004 0.014
H24 0.910 -3.960 -2.233 -0.005 0.034 0.018 -0.312 0.050 -0.018 -0.001
H25 2.581 -2.311 -1.177 0.001 0.030 -0.041 -0.540 -0.047 0.801 0.017
H26 2.558 -1.961 0.566 -0.007 -0.006 -0.012 0.148 0.090 0.130 0.002
H27 0.772 -0.707 -1.525 0.022 0.019 0.017 -1.118 -0.218 -1.561 0.028
H28 2.068 0.103 -0.724 -0.030 0.030 0.026 -0.413 -1.003 -0.112 0.010
H29 -1.257 0.548 -1.518 0.013 0.017 0.005 -0.201 -0.613 -0.690 0.008
H30 -2.246 2.747 -1.919 -0.014 -0.011 0.030 -0.242 0.065 -0.539 0.007

Sum of the work: 0.530 eV. Energy above the relaxed shape: 0.529 eV